# Bond dissociation enthalpies, computed (gas phase, 298.15 K, ±0.5 kcal/mol)

## N#Cc1cc(-c2ccccc2)ccc1S

bond	radicals formed	bond dissociation enthalpy (kcal/mol)
C-C	[C]#N + Sc1[c]cc(-c2ccccc2)cc1	134.4
C-C	N#Cc1c[c]ccc1S + [c]1ccccc1	119.4
C-H	N#Cc1[c]c(-c2ccccc2)ccc1S + [H]	114.1
C-H	N#Cc1cc(-c2ccccc2)c[c]c1S + [H]	113.8
C-H	N#Cc1cc(-c2cc[c]cc2)ccc1S + [H]	113.2
C-H	N#Cc1cc(-c2ccccc2)[c]cc1S + [H]	112.9
C-H	N#Cc1cc(-c2c[c]ccc2)ccc1S + [H]	112.8
C-H	N#Cc1cc(-c2[c]cccc2)ccc1S + [H]	112.5
C-S	N#Cc1[c]ccc(-c2ccccc2)c1 + [SH]	90.5
S-H	N#Cc1cc(-c2ccccc2)ccc1[S] + [H]	82.6

## CCC1CSCS1

bond	radicals formed	bond dissociation enthalpy (kcal/mol)
C-H	[CH2]CC1CSCS1 + [H]	101.4
C-H	C[CH]C1CSCS1 + [H]	97.2
C-H	CC[C]1CSCS1 + [H]	91.6
C-H	CCC1[CH]SCS1 + [H]	91.5
C-C	[CH3] + [CH2]C1CSCS1	88.6
C-H	CCC1CS[CH]S1 + [H]	86.4
C-C	[CH2]C + [CH]1CSCS1	81.0